Calculated isomers (gas phase, 298.15 K)

**C8H15N3O3 (±3 kJ/mol)**

| isomer | ΔH relative to the lowest isomer listed (kJ/mol) |
| --- | --- |
| O=[N+]([O-])[C@@H]1CNCCC[C@@H](/C=N/O)C1 | 563.5 |
| CN1CCC[C@@H]([N+](=O)[O-])[C@@]1(C)/C=N/O | 556.1 |
| C[C@@H]1CC[C@@H](N/C=N\O)[C@H]([N+](=O)[O-])C1 | 478.3 |
| CC(=O)N[C@@H]1CCNC[C@]1(C)[N+](=O)[O-] | 305.9 |
| COC(=O)[C@@H]1C[C@@H](/C=N/O)N[C@@H](N)C1 | 259.9 |
| CC(=O)N[C@@H]1CN(NC(C)=O)CCO1 | 166.8 |
| COC(=O)N1CCN(NC(C)=O)CC1 | 153.7 |
| NC(=O)[C@@H]1[C@@H](C(N)=O)CCC[C@H]1NO | 114.8 |
| CO[C@@H]1C[C@@H](C(N)=O)[C@@H](C(N)=O)CN1 | 32.0 |
| CC(=O)N[C@@H]1NC[C@H](CN)[C@H]1C(=O)O | 28.3 |
| CC(=O)N[C@@H]1C[C@H](C(N)=O)[C@@H](CO)N1 | 7.2 |
| CC(=O)NCC(=O)N(C)CNC(C)=O | 0.0 |

**C16H22ClN3OS2 (±1.4 kJ/mol)**

| isomer | ΔH relative to the lowest isomer listed (kJ/mol) |
| --- | --- |
| CN(c1sccc1C#N)[C@@]1(CN[C@@H]2OCCCS2)CCC[C@@H]1Cl | 12.7 |
| CN(c1sccc1C#N)[C@@]1(CN[C@@H]2OCCCS2)CCC[C@H]1Cl | 5.2 |
| CN(c1sccc1C#N)[C@@]1(CN[C@H]2OCCCS2)CCC[C@H]1Cl | 3.7 |
| CN(c1sccc1C#N)[C@@]1(CN[C@H]2OCCCS2)CCC[C@@H]1Cl | 0.0 |

**C9H12ClN3O4 (±1.1 kJ/mol)**

| isomer | ΔH relative to the lowest isomer listed (kJ/mol) |
| --- | --- |
| CO[C@@H]1[C@H](Cl)OCN[C@@H]1C(=O)Nc1cnoc1 | 24.7 |
| CO[C@@H]1[C@@H](C(=O)Nc2cnoc2)NCO[C@@H]1Cl | 8.7 |
| CO[C@H]1[C@@H](C(=O)Nc2cnoc2)NCO[C@@H]1Cl | 0.0 |

**C10H11N3O6 (±1.2 kJ/mol)**

| isomer | ΔH relative to the lowest isomer listed (kJ/mol) |
| --- | --- |
| O=Cc1cnc(N(O)/C=N/O)cc1[C@@H](CO)C(=O)O | 0.2 |
| O=Cc1cnc(N(O)/C=N\O)cc1[C@@H](CO)C(=O)O | 0.0 |

**C13H16BrF2N3O (±1.3 kJ/mol)**

| isomer | ΔH relative to the lowest isomer listed (kJ/mol) |
| --- | --- |
| FC(F)c1n[nH]cc1/C=N/[C@@]12CC[C@@H](Br)C[C@H]1COC2 | 6.8 |
| FC(F)c1n[nH]cc1/C=N/[C@@]12CC[C@H](Br)C[C@H]1COC2 | 6.0 |
| FC(F)c1n[nH]cc1/C=N/[C@@]12CC[C@@H](Br)C[C@@H]1COC2 | 1.9 |
| FC(F)c1n[nH]cc1/C=N/[C@@]12CC[C@H](Br)C[C@@H]1COC2 | 0.0 |

**C15H26N4O4S (±1.4 kJ/mol)**

| isomer | ΔH relative to the lowest isomer listed (kJ/mol) |
| --- | --- |
| CS(=O)(=O)CCOc1c[nH]c(CN[C@@H]2CCCN[C@H]3OCC[C@H]23)n1 | 26.0 |
| CS(=O)(=O)CCOc1c[nH]c(CN[C@@H]2CCCN[C@@H]3OCC[C@H]32)n1 | 18.3 |
| CS(=O)(=O)CCOc1c[nH]c(CN[C@@H]2CCCN[C@H]3OCC[C@@H]23)n1 | 7.5 |
| CS(=O)(=O)CCOc1c[nH]c(CN[C@@H]2CCCN[C@@H]3OCC[C@@H]32)n1 | 0.0 |

**C8H13FO (±0.8 kJ/mol)**

| isomer | ΔH relative to the lowest isomer listed (kJ/mol) |
| --- | --- |
| CC[C@@H]1CC[C@H](CF)C1=O | 2.1 |
| CC[C@@H]1CC[C@@H](CF)C1=O | 0.0 |

**C17H27N3O3 (±1.4 kJ/mol)**

| isomer | ΔH relative to the lowest isomer listed (kJ/mol) |
| --- | --- |
| CCOc1nc(C(C)(C)C)ccc1O[C@@H]1NCCC[C@H]1/C=N\O | 18.1 |
| CCOc1nc(C(C)(C)C)ccc1O[C@@H]1NCCC[C@@H]1/C=N\O | 11.7 |
| CCOc1nc(C(C)(C)C)ccc1O[C@@H]1NCCC[C@H]1/C=N/O | 8.9 |
| CCOc1nc(C(C)(C)C)ccc1O[C@@H]1NCCC[C@@H]1/C=N/O | 0.0 |